Geometry (calculated, gas phase, Å, at the energy minimum)

31
C10H19NO
H -0.65 0.50 2.12
H 2.08 1.29 -1.81
H 0.56 3.22 -1.25
C -1.05 2.08 0.72
H -1.48 2.18 -0.29
C -0.25 -3.16 -0.59
H -0.21 -3.92 -1.36
C 1.05 2.60 -0.49
C -1.22 0.63 1.19
O -1.58 -2.68 -0.57
H -1.55 -2.10 1.41
H 2.59 -0.31 -0.23
H 0.40 0.90 -1.63
H 1.76 -2.44 -0.81
H -1.65 2.71 1.38
C -1.76 -1.68 0.42
H -1.12 -0.10 -0.82
H -2.28 0.52 1.45
C 1.29 1.21 -1.07
H 0.33 3.51 1.16
H -0.02 -3.64 0.38
H 1.77 0.70 0.95
C 0.74 -2.04 -0.84
H -2.81 -1.40 0.37
H 0.77 -1.38 1.18
C -0.87 -0.46 0.18
C 1.64 0.17 0.00
C 0.59 -0.93 0.19
H 0.58 -1.64 -1.85
H 2.02 3.07 -0.27
N 0.32 2.58 0.77
SMILES: C1CNCC[C@@H]2COCC[C@H]2C1

31
C9H18F2N2
H 0.98 -3.80 -1.19
H 0.36 2.24 0.59
H 1.89 -4.04 0.31
F -0.26 1.69 3.06
H 0.48 -1.56 -1.90
N 1.55 -2.03 -0.13
H -1.47 1.09 -1.51
H 2.49 -1.94 -0.46
H -0.90 2.72 -1.81
H -1.11 -1.86 -0.29
H 2.35 -0.00 -1.54
C -1.48 1.41 2.51
C 0.66 1.27 -1.85
H 0.38 -0.31 1.44
C 1.14 -3.42 -0.17
H 1.34 2.11 -1.95
F -2.21 2.56 2.60
H 0.48 0.90 -2.87
C -0.63 -0.39 1.05
H 0.21 -3.56 0.38
C -1.33 0.97 1.07
H -1.96 0.67 3.14
N -0.63 -0.98 -0.28
C -0.67 1.79 -1.28
H -2.34 0.83 0.70
C -0.66 2.07 0.23
H -1.20 2.99 0.42
H -1.16 -1.06 1.74
C 0.68 -1.14 -0.90
H 1.64 0.57 -0.06
C 1.39 0.20 -1.05
SMILES: CN[C@@H]1CCCC[C@H](C(F)F)CN1

46
C16H26FN2P
H 2.49 -3.09 -1.49
H 0.04 -0.57 3.53
F 0.06 -3.31 -0.97
H -1.69 2.25 1.67
N 1.34 -0.97 -2.14
C -0.88 -0.23 0.83
H -0.13 2.85 2.25
C 2.31 -2.96 -0.42
C -0.73 0.76 -1.54
H 2.31 -3.94 0.04
H -1.17 3.39 -2.88
H -1.66 -2.21 0.63
H -1.48 0.33 3.42
C -0.10 0.75 1.79
H -1.90 0.14 0.80
C -0.94 -1.70 1.27
H -2.47 1.33 -3.80
C 0.90 -2.41 -0.27
H 4.37 -2.53 -0.01
H -3.41 0.19 -2.82
C 3.40 -2.09 0.18
H -0.18 1.53 -3.48
C 0.03 0.81 -2.71
H -1.32 -1.77 2.29
C 1.41 0.78 1.58
H -0.35 2.51 0.54
C -0.40 0.39 3.24
H 1.89 -0.17 1.78
C -0.33 -0.17 -0.58
H 1.68 1.08 0.57
C 0.40 -2.41 1.16
H 0.30 -3.46 1.45
C -1.68 3.42 -1.92
P -2.27 1.77 -1.37
H 3.40 -1.09 -0.27
N 1.07 0.03 -2.98
H -1.02 3.85 -1.18
H 1.85 1.51 2.27
H 1.14 -1.96 1.81
H -4.00 1.84 -3.05
C 0.66 -1.09 -1.00
H 0.01 1.15 3.90
C -0.61 2.17 1.54
H 3.30 -1.98 1.26
C -3.10 1.23 -2.92
H -2.55 4.07 -2.01
SMILES: CC[C@@]1(F)CC[C@@H](C(C)(C)C)c2c(P(C)C)cnnc21

21
C6H11NO2S
C -0.81 2.89 -0.73
C 1.12 -1.48 1.35
C -1.13 -0.56 0.89
H 0.17 -1.48 -0.59
H -1.74 3.23 -1.18
H -1.30 -0.54 1.96
H -0.04 3.66 -0.83
H -0.96 2.62 0.31
O 1.00 -1.43 2.55
H -0.53 -2.57 0.62
C -0.11 -1.58 0.46
C 2.45 -1.48 0.66
C -1.59 0.34 -1.22
H -1.33 -0.60 -1.71
H 2.50 -0.60 0.02
O 0.97 0.96 -0.85
N -1.81 0.26 0.20
S -0.20 1.46 -1.62
H -2.47 0.76 -1.72
H 3.26 -1.47 1.39
H 2.54 -2.36 0.02
SMILES: CC(=O)C/C=N\C[S@@](C)=O